**Heats of reaction (computed, isolated molecules, 298.15 K, machine-learned potential, ±0.5 kcal/mol)**

{"reaction": "NN1C=CCC1 + ClCl (chlorine) ⇌ NN1C=CC(Cl)C1 + Cl (hydrogen chloride)", "type": "chlorination of a saturated carbon", "heat_of_reaction_kcal_per_mol": -30.3}